Conformers of O/N=C/Cc1sc(Cl)nc1F (computed, isolated molecules, atoms numbered as in the SMILES, hydrogens last, ±0.1 kcal/mol):

| conformer | shape | relative energy (kcal/mol) |
| --- | --- | --- |
| 1 | H12-O1-N2-C3 -180°; N2-C3-C4-C5 116°; C3-C4-C5-S6 -61° | 0.00 |
| 2 | H12-O1-N2-C3 -179°; N2-C3-C4-C5 -2°; C3-C4-C5-S6 63° | 0.86 |
| 3 | H12-O1-N2-C3 179°; N2-C3-C4-C5 121°; C3-C4-C5-S6 76° | 1.11 |